Bonds broken and formed (computed, gas phase, 298.15 K, bond dissociation enthalpies in kcal/mol, from a machine-learned potential, ±0.7 kcal/mol)

CS(=O)(=O)c1ccc2cc(C3CC3)oc2c1 + Cl (hydrogen chloride) -> CS(=O)(=O)c1ccc2cc(C3(Cl)CC3)oc2c1 + [H][H] (hydrogen)
Broken: C-H in CS(=O)(=O)c1ccc2cc(C3CC3)oc2c1 96.6, Cl-H in Cl (hydrogen chloride) 103.0
Formed: C-Cl in CS(=O)(=O)c1ccc2cc(C3(Cl)CC3)oc2c1 77.1, H-H in [H][H] (hydrogen) 104.1
ΔH = 199.6 - 181.2 = 18.4 kcal/mol

CC(CBr)c1ccnc(OC(=O)C2CCCN2)c1 + S (hydrogen sulfide) -> CS (methanethiol) + O=C(Oc1cc(CCBr)ccn1)C1CCCN1
Broken: C-C in CC(CBr)c1ccnc(OC(=O)C2CCCN2)c1 77.2, S-H in S (hydrogen sulfide) 90.9
Formed: C-S in CS (methanethiol) 74.4, C-H in O=C(Oc1cc(CCBr)ccn1)C1CCCN1 87.9
ΔH = 168.1 - 162.3 = 5.8 kcal/mol